## Calculated geometry (gas phase, Å, at the energy minimum)

18
C4H9NO2S2
H 0.6621 -0.6826 -2.2040
C 1.4305 0.1133 1.7672
C 0.3925 0.2904 -2.6049
H 1.6642 0.8403 0.9969
H -0.5074 0.2290 -3.2126
C -1.1978 0.6823 -0.4493
O 1.1080 -1.6946 -0.0875
O 0.0733 -2.0665 2.1335
N -1.3300 0.9633 0.9799
H -2.2990 1.0833 1.2490
S 0.4496 -1.1737 1.0758
H -2.1087 0.6517 -1.0370
C -1.0706 -0.4049 0.5510
H 0.8914 0.5646 2.5931
S 0.1719 1.4710 -1.2592
H 1.2046 0.6737 -3.2176
H -1.8614 -1.1443 0.6092
H 2.3266 -0.3962 2.1164

Structure: CS[C@@H]1N[C@@H]1S(C)(=O)=O

18
C4H9NO2S2
H 0.3846 -1.3429 2.8154
H 1.0195 2.3623 -2.8075
N 1.0518 0.0186 -0.0237
H -0.4946 1.4546 -0.5646
C -0.6778 -1.4970 2.6479
O -0.8973 0.9969 1.9566
C 1.3302 1.3404 -3.0117
H -0.3283 -1.6367 -0.3210
H -0.8823 -2.4944 2.2691
H 2.2310 1.0977 -2.4540
H 1.1416 0.6596 0.7631
C -0.2545 -0.6279 0.0626
S 0.0213 0.1746 -2.5950
H 1.5215 1.2326 -4.0762
H -1.2386 -1.3164 3.5619
O -2.6151 -0.6212 1.1560
S -1.2572 -0.3099 1.4798
C -0.0558 0.5089 -0.8590

Structure: CS[C@@H]1N[C@H]1S(C)(=O)=O

11
C4H4N2O
C -0.5408 -0.8773 0.0220
H -0.2638 1.7654 -2.0430
C -0.7952 -0.1042 -1.0799
N 1.0199 0.7917 0.7717
C -0.1080 1.1107 -1.1983
O 0.6915 -1.0714 2.0266
H -1.5003 -0.4129 -1.8371
N 0.7674 1.5429 -0.3053
C 0.3953 -0.3606 0.9252
H -1.0153 -1.8281 0.2088
H 1.3493 -0.5561 2.5093

Structure: Oc1cccnn1

16
C5H8O3
H 2.6333 0.4796 0.2472
H -0.8893 1.4597 -1.9571
O 0.7091 1.4640 -0.6366
C 0.5523 0.2704 -0.0374
C -0.6408 -0.3541 0.0634
H -2.0786 -2.9152 1.1420
C -0.4440 2.0856 -1.1840
H -1.5431 0.0773 -0.3348
H 2.0927 -1.2045 0.0373
O -2.0739 -2.0616 0.6925
C 1.8558 -0.2412 0.4816
H -1.1806 2.2855 -0.4059
C -0.7818 -1.6472 0.7179
H 1.8043 -0.3995 1.5557
O 0.0839 -2.3170 1.2339
H -0.0994 3.0182 -1.6157

Structure: CO/C(C)=C/C(=O)O

28
C10H13N3O2
O 0.2375 1.0517 -2.1552
H -1.0620 0.8545 3.7547
N -1.6772 -3.1224 -3.3544
H -0.2637 1.5579 0.1248
C 1.0184 0.9486 3.1625
H 1.6083 -0.6735 0.9848
H -0.6823 2.1538 2.6404
C 1.8458 1.2570 1.9193
N -0.9788 -1.7137 -5.0486
C -0.8996 0.2301 1.7001
C 1.4208 0.3770 0.7461
H 1.2168 -0.0788 3.4812
C -0.4707 1.1065 2.8745
H 1.3148 1.6000 3.9851
C -0.2625 0.0087 -1.8169
H 2.9078 1.1150 2.1185
C -0.0625 0.5461 0.4797
C -1.2886 -2.2324 -2.4364
H 1.7128 2.3083 1.6486
H -1.4484 -2.5128 -1.4057
N -1.5176 -2.8520 -4.6384
H -0.1522 0.1018 -4.5363
O -0.4852 -0.3747 -0.5609
C -0.5836 -0.8105 -4.1495
H 1.9863 0.6250 -0.1515
H -1.9550 0.3761 1.4688
H -0.7607 -0.8239 1.9545
C -0.7186 -1.0238 -2.7899

Structure: O=C(OC1CCCCC1)c1cnnnc1

20
C9H10Si
H 0.2369 0.6213 -1.8468
H 0.7305 1.0960 2.7134
H 1.4637 2.3387 0.7756
C -2.4704 -0.7804 0.5216
C -1.1292 -0.8455 0.8782
Si 1.6667 1.1167 1.5728
H 3.0552 1.0529 2.0663
H -0.8439 -1.2956 1.8208
C 3.0834 -0.3392 -1.5094
C -0.5222 0.2364 -1.1795
H -2.1458 0.7500 -2.4789
C 1.3055 -0.3859 0.4707
C -2.8433 -0.2037 -0.6878
C -0.1420 -0.3416 0.0301
H -3.2217 -1.1830 1.1863
H 1.4613 -1.2768 1.0846
C 2.2685 -0.3917 -0.6209
C -1.8653 0.3038 -1.5352
H -3.8858 -0.1547 -0.9680
H 3.7979 -0.3178 -2.2941

Structure: C#C[C@@H]([SiH3])c1ccccc1